**Vibrations, computed (isolated molecules, harmonic)**

C(=C/c1nc2c([nH]1)C[C@H]1CCC[C@@H]1C2)/c1ncccn1, C16H18N4

Vibrational wavenumbers, cm⁻¹: 29, 39, 51, 67, 71, 132, 154, 159, 196, 234, 258, 305, 312, 317, 378, 408, 421, 424, 502, 557, 563, 599, 618, 629, 655, 678, 698, 734, 770, 782, 786, 789, 806, 808, 837, 860, 874, 883, 922, 927, 974, 1002, 1007, 1010, 1013, 1014, 1022, 1031, 1068, 1082, 1094, 1116, 1117, 1141, 1161, 1167, 1194, 1205, 1222, 1223, 1238, 1250, 1265, 1268, 1283, 1292, 1308, 1328, 1328, 1335, 1336, 1354, 1376, 1395, 1396, 1398, 1436, 1469, 1471, 1484, 1489, 1495, 1500, 1510, 1521, 1547, 1593, 1611, 1626, 1669, 2984, 2999, 3009, 3018, 3037, 3040, 3057, 3064, 3079, 3086, 3096, 3114, 3172, 3175, 3178, 3200, 3226, 3398
Zero-point energy: 841.0 kJ/mol
Entropy at 298.15 K (vibrations below 60 cm^-1 counted as 60): 537.8 J/(mol K)
Rotational constants (GHz): 0.945, 0.149, 0.129

C(=C\c1nc2c([nH]1)C[C@H]1CCC[C@@H]1C2)/c1ncccn1, C16H18N4

Vibrational wavenumbers, cm⁻¹: 25, 30, 40, 48, 73, 116, 143, 151, 207, 214, 243, 266, 305, 317, 365, 379, 404, 414, 502, 508, 512, 519, 596, 627, 637, 641, 674, 709, 734, 735, 784, 793, 806, 810, 837, 882, 883, 895, 922, 928, 975, 1003, 1004, 1007, 1009, 1015, 1022, 1027, 1068, 1083, 1093, 1108, 1117, 1140, 1162, 1167, 1191, 1206, 1210, 1223, 1231, 1247, 1263, 1275, 1292, 1293, 1306, 1318, 1328, 1329, 1335, 1339, 1348, 1378, 1394, 1397, 1446, 1456, 1469, 1476, 1490, 1493, 1498, 1502, 1522, 1540, 1602, 1618, 1629, 1693, 2985, 3000, 3009, 3019, 3037, 3039, 3056, 3065, 3080, 3088, 3097, 3115, 3172, 3176, 3176, 3207, 3222, 3668
Zero-point energy: 838.7 kJ/mol
Entropy at 298.15 K (vibrations below 60 cm^-1 counted as 60): 545.9 J/(mol K)
Rotational constants (GHz): 1.671, 0.106, 0.101

CN(CO)C(=O)CC(=O)O, C5H9NO4

Vibrational wavenumbers, cm⁻¹: 31, 68, 82, 92, 152, 172, 213, 299, 360, 434, 449, 493, 534, 596, 610, 636, 686, 745, 815, 919, 965, 993, 1029, 1089, 1137, 1151, 1181, 1211, 1277, 1297, 1314, 1406, 1418, 1443, 1455, 1468, 1478, 1496, 1519, 1534, 1729, 1798, 3056, 3072, 3082, 3125, 3129, 3155, 3171, 3754, 3763
Zero-point energy: 401.2 kJ/mol
Entropy at 298.15 K (vibrations below 60 cm^-1 counted as 60): 427.6 J/(mol K)
Rotational constants (GHz): 1.978, 1.034, 0.767